Reaction thermochemistry (computed, gas phase, 298.15 K, ±0.03 eV)

reaction	heat of reaction (eV)	ΔG (eV)
NC(=O)C(N)C(=O)NCC(=O)O + methylamine, CN -> CNC(=O)CNC(=O)C(N)C(N)=O + water, O	-0.327	-0.298
NC(=O)C(N)C(=O)NCC(=O)O + water, O -> ammonia, N + NC(C(=O)O)C(=O)NCC(=O)O	0.156	0.166
NC(=O)C(N)C(=O)NCC(=O)O + chlorine, ClCl -> NC(=O)C(N)C(=O)NC(Cl)C(=O)O + hydrogen chloride, Cl	-1.045	-0.981
NC(=O)C(N)C(=O)NCC(=O)O + chlorine, ClCl -> NC(=O)C(N)(Cl)C(=O)NCC(=O)O + hydrogen chloride, Cl	-1.215	-1.185
NC(=O)C(N)C(=O)NCC(=O)O + methanol, CO -> COC(=O)CNC(=O)C(N)C(N)=O + water, O	-0.234	-0.189
NC(=O)C(N)C(=O)NCC(=O)O + methane, C -> CC(N)C(=O)NCC(=O)O + formamide, NC=O	0.508	0.404
NC(=O)C(N)C(=O)NCC(=O)O + water, O -> NC(=O)C(N)C(=O)O + glycine, NCC(=O)O	0.320	0.245
NC(=O)C(N)C(=O)NCC(=O)O + methane, C -> CC(N)C(N)=O + O=CNCC(=O)O	0.525	0.380
NC(=O)C(N)C(=O)NCC(F)(F)F + water, O -> ammonia, N + NC(C(=O)O)C(=O)NCC(F)(F)F	0.171	0.182
NC(=O)C(N)C(=O)NCC(F)(F)F + water, O -> NC(=O)C(N)C(=O)O + NCC(F)(F)F	0.275	0.215
NC(=O)C(N)C(=O)NCC(F)(F)F + methane, C -> CC(N)C(N)=O + O=CNCC(F)(F)F	0.584	0.434
NC(=O)C(N)C(=O)NCC(F)(F)F + methane, C -> acetamide, CC(N)=O + NCC(=O)NCC(F)(F)F	0.405	0.204
NC(=O)C(N)C(=O)NCC(F)(F)F + chlorine, ClCl -> NC(=O)C(N)(Cl)C(=O)NCC(F)(F)F + hydrogen chloride, Cl	-1.169	-1.131
NC(=O)C(N)C(=O)NCC(F)(F)F + chlorine, ClCl -> NC(=O)C(N)C(=O)NC(Cl)C(F)(F)F + hydrogen chloride, Cl	-1.082	-1.050
NC(=O)C(N)C(=O)NCF + chlorine, ClCl -> NC(=O)C(N)(Cl)C(=O)NCF + hydrogen chloride, Cl	-1.173	-1.143
NC(=O)C(N)C(=O)NCF + methane, C -> CC(=O)NCF + NCC(N)=O	0.409	0.239
NC(=O)C(N)C(=O)NCF + chlorine, ClCl -> NC(=O)C(N)C(=O)NC(F)Cl + hydrogen chloride, Cl	-1.250	-1.218
NC(=O)C(N)C(=O)NCF + water, O -> ammonia, N + NC(C(=O)O)C(=O)NCF	0.172	0.177
NC(=O)C(N)C(=O)NCF + methane, C -> acetamide, CC(N)=O + NCC(=O)NCF	0.400	0.208
NC(=O)C(N)C(=O)NCF + water, O -> NC(=O)C(N)C(=O)O + NCF	0.150	0.113